# Bond strengths (calculated, isolated molecules, 298.15 K, some bonds left out, from a machine-learned potential, ±0.4 kcal/mol)

## O=C(O)CC1C=N1

| bond | radicals formed | bond dissociation enthalpy (kcal/mol) |
| --- | --- | --- |
| O-H | [O]C(=O)CC1C=N1 + hydrogen atom, [H] | 109.7 |
| C-O | O=[C]CC1C=N1 + hydroxyl radical, [OH] | 109.4 |
| C-H | O=C(O)C[C]1C=N1 + hydrogen atom, [H] | 101.9 |
| C-H | O=C(O)CC1[C]=N1 + hydrogen atom, [H] | 99.5 |
| C-C | [CH2]C(=O)O + [CH]1C=N1 | 89.7 |
| C-H | O=C(O)[CH]C1C=N1 + hydrogen atom, [H] | 88.4 |

## CC(C)(C)c1ccc2nc(O)[nH]c2c1

| bond | radicals formed | bond dissociation enthalpy (kcal/mol) |
| --- | --- | --- |
| C-O | CC(C)(C)c1ccc2n[c][nH]c2c1 + hydroxyl radical, [OH] | 120.5 |
| C-H | CC(C)(C)c1c[c]c2nc(O)[nH]c2c1 + hydrogen atom, [H] | 114.2 |
| C-H | CC(C)(C)c1[c]c2[nH]c(O)nc2cc1 + hydrogen atom, [H] | 112.3 |
| C-H | CC(C)(C)c1[c]cc2nc(O)[nH]c2c1 + hydrogen atom, [H] | 111.7 |
| C-H | [CH2]C(C)(C)c1ccc2nc(O)[nH]c2c1 + hydrogen atom, [H] | 102.2 |
| C-C | tert-butyl radical, C[C](C)C + Oc1nc2cc[c]cc2[nH]1 | 98.5 |
| N-H | CC(C)(C)c1ccc2c(c1)[N]C(O)=N2 + hydrogen atom, [H] | 92.6 |
| O-H | CC(C)(C)c1ccc2nc([O])[nH]c2c1 + hydrogen atom, [H] | 79.9 |
| C-C | methyl radical, [CH3] + C[C](C)c1ccc2nc(O)[nH]c2c1 | 75.7 |

## N#CCC=CN

| bond | radicals formed | bond dissociation enthalpy (kcal/mol) |
| --- | --- | --- |
| C-H | N#CC[C]=CN + hydrogen atom, [H] | 112.7 |
| C-H | N#CCC=[C]N + hydrogen atom, [H] | 107.4 |
| C-N | [CH]=CCC#N + amino radical, [NH2] | 103.9 |
| C-C | [C]#N + [CH2]C=CN | 103.7 |
| C-C | [CH2]C#N + [CH]=CN | 95.9 |
| N-H | N#CCC=C[NH] + hydrogen atom, [H] | 88.2 |
| C-H | N#C[CH]C=CN + hydrogen atom, [H] | 75.4 |